**Computed isomers (gas phase, 298.15 K)**

C16H22FN3O2S (±0.04 eV)

isomer	ΔH relative to the lowest isomer listed (eV)
O=C(N[C@@H]1CO[C@@H](F)S1)[C@@H]1CNCN1CCCc1ccccc1	0.000
CCS[C@@]12CCCC[C@]1(CO)[C@@H](C(=O)c1nnc(C)c(F)n1)C2	1.471

C7H10F2O3 (±0.01 eV)

isomer	ΔH relative to the lowest isomer listed (eV)
COC[C@@H]1COC(=O)[C@H]1C(F)F	0.000
COC[C@@H]1COC(=O)[C@@H]1C(F)F	0.102

C8H9NO2 (±0.02 eV)

isomer	ΔH relative to the lowest isomer listed (eV)
CC(=O)[C@@H](O)c1ccncc1	0.000
CC[C@@](O)(C#N)c1ccco1	0.885
CC#C[C@@](O)(C#N)CC(C)=O	1.926
C#C[C@@](N)(O)Cc1ccco1	2.165
CC#CC[C@@](O)(C#N)[C@H]1CO1	3.002

C9H12O4S (±0.01 eV)

isomer	ΔH relative to the lowest isomer listed (eV)
C[S@@](=O)[C@H](O)CC(=O)Cc1ccco1	0.000
C[S@@](=O)[C@@H](O)CC(=O)Cc1ccco1	0.011

C9H10ClN3O3 (±0.03 eV)

isomer	ΔH relative to the lowest isomer listed (eV)
NCOCc1nc2c(O)c(O)c(Cl)cc2[nH]1	0.000
N[C@@H](C(=O)NCCl)c1ccc([N+](=O)[O-])cc1	2.181

C5H3F3N2OS (±0.02 eV)

isomer	ΔH relative to the lowest isomer listed (eV)
NC(=O)c1nc(C(F)(F)F)cs1	0.000
NC(=O)c1csc(C(F)(F)F)n1	0.131
FC(F)(F)Oc1cnc(S)cn1	0.998
FC(F)(F)Oc1ccc(S)nn1	1.770

C10H17O3P (±0.01 eV)

isomer	ΔH relative to the lowest isomer listed (eV)
C=C[C@@H](OC/C=C/CC(=O)O)P(C)C	0.000
C=C[C@@H](OC/C=C\CC(=O)O)P(C)C	0.021

C9H17N5O (±0.011 eV)

isomer	ΔH relative to the lowest isomer listed (eV)
O/N=C(/N=N/[C@@H]1CCCN1)[C@H]1CCCN1	0.000
O/N=C(/N=N/[C@@H]1CCCN1)[C@@H]1CCCN1	0.016
O/N=C(\N=N/[C@@H]1CCCN1)[C@@H]1CCCN1	0.112